Reaction enthalpies from bond strengths, computed (isolated molecules, 298.15 K, bond dissociation enthalpies in kJ/mol, ±1.9 kJ/mol)

Cc1cc(N)[nH]n1 + Cl (hydrogen chloride) -> Nc1cc(CCl)n[nH]1 + [H][H] (hydrogen)
Broken: C-H in Cc1cc(N)[nH]n1 383.5, Cl-H in Cl (hydrogen chloride) 431.1
Formed: C-Cl in Nc1cc(CCl)n[nH]1 307.6, H-H in [H][H] (hydrogen) 435.4
ΔH = 814.6 - 743.0 = 71.6 kJ/mol